# Geometry and vibrations (computed, isolated molecules, Å, at the energy minimum)

## CO/C(CCF)=N\Cc1ccc(Cl)cc1, C11H13ClFNO

28
C11H13ClFNO
H 1.103 1.792 0.025
C -0.515 3.984 -1.973
O -0.255 -2.630 -0.025
C -0.109 -3.978 0.409
H 0.936 -4.234 0.574
H -0.682 -4.166 1.316
H 2.014 -0.129 2.243
C 0.389 2.171 -0.691
C -1.481 3.142 -2.507
H -1.620 -0.511 -0.820
H 1.776 -2.576 1.857
H -2.255 1.150 -2.532
N 0.081 -0.416 0.404
C -0.567 1.306 -1.215
Cl -0.484 5.652 -2.441
F 1.910 -1.122 3.992
C -0.585 -0.159 -0.862
C -1.499 1.808 -2.122
H -0.104 -0.729 -1.662
C 1.301 -0.724 2.807
C 0.212 -1.624 0.760
H -2.208 3.529 -3.206
H -0.503 -4.588 -0.396
H 1.161 4.182 -0.657
C 0.891 -1.967 2.051
H 0.442 -0.108 3.056
H 0.230 -2.565 2.680
C 0.421 3.510 -1.065

Harmonic vibrations (cm^-1): 15, 17, 47, 65, 100, 101, 120, 151, 174, 203, 233, 252, 290, 312, 365, 398, 415, 449, 488, 540, 588, 613, 644, 699, 712, 816, 820, 837, 844, 870, 953, 984, 996, 1035, 1045, 1077, 1092, 1112, 1118, 1122, 1129, 1178, 1182, 1192, 1226, 1235, 1254, 1259, 1306, 1318, 1323, 1362, 1382, 1436, 1439, 1471, 1480, 1489, 1514, 1515, 1524, 1532, 1622, 1650, 1741, 3010, 3044, 3048, 3052, 3091, 3094, 3124, 3155, 3164, 3173, 3203, 3212, 3217
Zero-point energy: 586.5 kJ/mol
Entropy at 298.15 K (vibrations below 60 cm^-1 counted as 60): 527.9 J/(mol K)
Rotational constants (GHz): 1.041, 0.189, 0.162

## C#CCS(=O)(=O)NCOC(C)=O, C6H9NO4S

21
C6H9NO4S
C -1.262 -0.253 1.507
H -3.087 0.131 0.503
N -0.210 -1.303 -1.207
H 2.233 2.564 0.388
H 1.498 -0.675 -2.153
O 0.852 0.827 -0.894
O -2.289 -2.371 -0.485
O -2.342 -0.523 -2.161
C 0.562 -0.256 -1.799
C -2.014 0.095 0.316
H -0.005 0.191 -2.607
C 1.748 0.513 0.070
S -1.815 -1.128 -0.984
O 2.245 -0.580 0.164
C 2.006 1.676 0.973
H -1.689 1.047 -0.101
H -0.021 -0.854 3.306
H 1.107 1.873 1.554
C -0.596 -0.568 2.460
H 0.253 -1.844 -0.490
H 2.827 1.437 1.640

Harmonic vibrations (cm^-1): 48, 62, 83, 87, 100, 120, 154, 196, 261, 307, 328, 333, 376, 416, 456, 511, 547, 579, 603, 618, 661, 673, 697, 756, 839, 864, 910, 981, 988, 1042, 1074, 1095, 1164, 1181, 1208, 1271, 1285, 1320, 1404, 1411, 1429, 1444, 1469, 1480, 1489, 1498, 1799, 2184, 3066, 3072, 3119, 3133, 3144, 3182, 3193, 3459, 3580
Zero-point energy: 411.2 kJ/mol
Entropy at 298.15 K (vibrations below 60 cm^-1 counted as 60): 475.3 J/(mol K)
Rotational constants (GHz): 1.340, 0.658, 0.544